## Computed conformers (gas phase, atoms numbered as in the SMILES, hydrogens last, ±0.4 kJ/mol)

### COCOc1nccc2c1[C@H]([N+](=O)[O-])S[C@@H]1CCCC[C@]21NO

conformer,shape,ΔE (kJ/mol)
1,C1-O2-C3-O4 -67°; O2-C3-O4-C5 -77°; C3-O4-C5-N6 -11°; C10-C11-N12-O13 149°; C20-C21-N22-O23 171°; S15 on C16 axial; N22 on C21 axial; C9 on C21 equatorial,0.00
2,C1-O2-C3-O4 70°; O2-C3-O4-C5 -175°; C3-O4-C5-N6 -6°; C10-C11-N12-O13 -30°; C20-C21-N22-O23 171°; S15 on C16 axial; N22 on C21 axial; C9 on C21 equatorial,0.69
3,C1-O2-C3-O4 67°; O2-C3-O4-C5 79°; C3-O4-C5-N6 9°; C10-C11-N12-O13 -29°; C20-C21-N22-O23 -169°; S15 on C16 axial; N22 on C21 axial; C9 on C21 equatorial,8.57
4,C1-O2-C3-O4 72°; O2-C3-O4-C5 -102°; C3-O4-C5-N6 -13°; C10-C11-N12-O13 -24°; C20-C21-N22-O23 -169°; S15 on C16 axial; N22 on C21 axial; C9 on C21 equatorial,8.95
5,C1-O2-C3-O4 69°; O2-C3-O4-C5 -175°; C3-O4-C5-N6 -6°; C10-C11-N12-O13 -30°; C20-C21-N22-O23 -49°; S15 on C16 axial; N22 on C21 axial; C9 on C21 equatorial,9.92

### COCOc1ncsn1

conformer,shape,ΔE (kJ/mol)
1,C1-O2-C3-O4 70°; O2-C3-O4-C5 -180°; C3-O4-C5-N6 179°,0.00
2,C1-O2-C3-O4 -66°; O2-C3-O4-C5 -72°; C3-O4-C5-N6 -22°,1.47
3,C1-O2-C3-O4 69°; O2-C3-O4-C5 -180°; C3-O4-C5-N6 -1°,6.04
4,C1-O2-C3-O4 74°; O2-C3-O4-C5 -102°; C3-O4-C5-N6 0°,7.03

### COCOc1nnns1

conformer,shape,ΔE (kJ/mol)
1,C1-O2-C3-O4 -73°; O2-C3-O4-C5 180°; C3-O4-C5-N6 0°,0.00
2,C1-O2-C3-O4 -69°; O2-C3-O4-C5 -79°; C3-O4-C5-N6 -9°,0.73
3,C1-O2-C3-O4 76°; O2-C3-O4-C5 -102°; C3-O4-C5-N6 -1°,1.11
4,C1-O2-C3-O4 -67°; O2-C3-O4-C5 -62°; C3-O4-C5-N6 -165°,3.00
5,C1-O2-C3-O4 121°; O2-C3-O4-C5 -76°; C3-O4-C5-N6 -6°,5.64